**Conformers, computed (gas phase, atoms numbered as in the SMILES, hydrogens last, from a machine-learned potential, ±0.004 eV)**

**OB(O)/C=C/C=C\C=C\Br**

| conformer | shape | energy above the lowest (eV) |
| --- | --- | --- |
| 1 | H11-O1-B2-O3 0°; O1-B2-O3-H12 -180°; O1-B2-C4-C5 0°; C4-C5-C6-C7 -180°; C6-C7-C8-C9 -180° | 0.000 |
| 2 | H11-O1-B2-O3 179°; O1-B2-O3-H12 0°; O1-B2-C4-C5 -2°; C4-C5-C6-C7 -180°; C6-C7-C8-C9 -180° | 0.029 |
| 3 | H11-O1-B2-O3 0°; O1-B2-O3-H12 0°; O1-B2-C4-C5 0°; C4-C5-C6-C7 180°; C6-C7-C8-C9 -180° | 0.104 |

18
OB(O)/C=C/C=C\C=C\Br conformer 1, 0.000 eV
O -0.5291 -2.0410 -2.3719
B -1.7071 -1.7040 -1.7768
O -2.8538 -2.2664 -2.2697
C -1.6919 -0.7091 -0.5828
C -0.5504 -0.1718 -0.1083
C -0.5060 0.7597 0.9989
C 0.6040 1.3356 1.5098
C 1.9597 1.1272 1.0438
C 2.9918 1.7490 1.6234
Br 4.7645 1.5154 1.0555
H -0.6621 -2.6575 -3.0946
H -3.6424 -1.9846 -1.8076
H -2.6195 -0.4169 -0.0956
H 0.3815 -0.4535 -0.5842
H -1.4597 1.0103 1.4484
H 0.4869 2.0185 2.3431
H 2.1437 0.4594 0.2136
H 2.8898 2.4297 2.4550

18
OB(O)/C=C/C=C\C=C\Br conformer 2, 0.029 eV
O -3.0377 -0.8612 1.1888
B -3.0163 -0.5532 -0.1442
O -4.1922 -0.6099 -0.8261
C -1.7391 -0.1434 -0.9347
C -0.5106 -0.0141 -0.3971
C 0.6623 0.3641 -1.1582
C 1.9161 0.5057 -0.6757
C 2.3217 0.3074 0.7007
C 3.5898 0.4799 1.0879
Br 4.1439 0.2302 2.8629
H -2.1804 -0.8136 1.6100
H -4.9204 -0.8700 -0.2579
H -1.8405 0.0540 -1.9977
H -0.3686 -0.1996 0.6637
H 0.4998 0.5438 -2.2141
H 2.6991 0.7924 -1.3673
H 1.5868 0.0140 1.4377
H 4.3865 0.7735 0.4214

18
OB(O)/C=C/C=C\C=C\Br conformer 3, 0.104 eV
O 0.4813 -2.6119 1.5795
B 0.5673 -2.8937 0.2422
O 0.8172 -4.1412 -0.2600
C 0.3684 -1.7337 -0.7675
C 0.1095 -0.4711 -0.3743
C -0.0866 0.6297 -1.2939
C -0.3495 1.9107 -0.9535
C -0.4847 2.4138 0.3983
C -0.7546 3.7011 0.6382
Br -0.9423 4.3878 2.3752
H 0.6080 -3.3588 2.1639
H 0.9326 -4.8300 0.3949
H 0.4358 -1.9351 -1.8321
H 0.0426 -0.2703 0.6886
H -0.0156 0.3884 -2.3479
H -0.4767 2.6361 -1.7483
H -0.3678 1.7363 1.2327
H -0.8851 4.4418 -0.1360

**OB(O)/C=C/C=C/C=C\C(F)(F)F**

| conformer | shape | energy above the lowest (eV) |
| --- | --- | --- |
| 1 | H14-O1-B2-O3 180°; O1-B2-O3-H15 0°; O1-B2-C4-C5 -180°; C4-C5-C6-C7 180°; C6-C7-C8-C9 180° | 0.000 |
| 2 | H14-O1-B2-O3 0°; O1-B2-O3-H15 0°; O1-B2-C4-C5 180°; C4-C5-C6-C7 20°; C6-C7-C8-C9 180° | 0.232 |
| 3 | H14-O1-B2-O3 0°; O1-B2-O3-H15 0°; O1-B2-C4-C5 180°; C4-C5-C6-C7 -179°; C6-C7-C8-C9 39° | 0.289 |
| 4 | H14-O1-B2-O3 -178°; O1-B2-O3-H15 -175°; O1-B2-C4-C5 -159°; C4-C5-C6-C7 -179°; C6-C7-C8-C9 38° | 0.304 |

**OB(O)/C=C/C=C\C=C/C(F)(F)F**

| conformer | shape | energy above the lowest (eV) |
| --- | --- | --- |
| 1 | H14-O1-B2-O3 -180°; O1-B2-O3-H15 0°; O1-B2-C4-C5 -180°; C4-C5-C6-C7 180°; C6-C7-C8-C9 179° | 0.000 |
| 2 | H14-O1-B2-O3 0°; O1-B2-O3-H15 -177°; O1-B2-C4-C5 -171°; C4-C5-C6-C7 -178°; C6-C7-C8-C9 -180° | 0.043 |
| 3 | H14-O1-B2-O3 0°; O1-B2-O3-H15 0°; O1-B2-C4-C5 179°; C4-C5-C6-C7 -180°; C6-C7-C8-C9 180° | 0.102 |